Reaction enthalpies from bond strengths, computed (gas phase, 298.15 K, bond dissociation enthalpies in kJ/mol, ±2 kJ/mol):

CC(=O)C1CSCS1 + chlorine (ClCl) → ClC1CSCS1 + acetyl chloride (CC(=O)Cl): ΔH -112 kJ/mol
  broken: C-C in CC(=O)C1CSCS1 311, Cl-Cl in chlorine (ClCl) 242
  formed: C-Cl in ClC1CSCS1 313, C-Cl in acetyl chloride (CC(=O)Cl) 352

CC(=O)OC1CSCS1 + bromine (BrBr) → CC(=O)OBr + BrC1CSCS1: ΔH 94 kJ/mol
  broken: O-C in CC(=O)OC1CSCS1 336, Br-Br in bromine (BrBr) 192
  formed: O-Br in CC(=O)OBr 178, C-Br in BrC1CSCS1 256